**Proton affinities (calculated, isolated molecules, 298.15 K, machine-learned potential, ±1.9 kJ/mol)**

CCC=CC(=O)OC:

{"ion_formed": "CCC=CC(=[OH+])OC", "atom": "O", "proton_affinity_kj_per_mol": 854}
{"ion_formed": "CCC=CC(=O)[OH+]C", "atom": "O", "proton_affinity_kj_per_mol": 769}

CCC=CC(N)=O:

{"ion_formed": "CCC=CC(N)=[OH+]", "atom": "O", "proton_affinity_kj_per_mol": 895}